# Computed bond strengths (gas phase, 298.15 K, some bonds left out, from a machine-learned potential, ±2 kJ/mol)

## CC(=O)CCC=S

bond: radicals formed | bond dissociation enthalpy (kJ/mol)
C-H: [CH2]C(=O)CCC=S + hydrogen atom, [H] | 403
C-H: CC(=O)[CH]CC=S + hydrogen atom, [H] | 386
C-H: CC(=O)CC[C]=S + hydrogen atom, [H] | 379
C-C: methyl radical, [CH3] + O=[C]CCC=S | 356
C-C: [CH2]CC(C)=O + [CH]=S | 356
C-C: acetyl radical, C[C]=O + [CH2]CC=S | 351
C-H: CC(=O)C[CH]C=S + hydrogen atom, [H] | 330
C-C: [CH2]C(C)=O + [CH2]C=S | 270

## CCC(=O)C=C(O)C(N)=O

C-O: CCC(=O)C=[C]C(N)=O + hydroxyl radical, [OH] | 508
N-H: CCC(=O)C=C(O)C([NH])=O + hydrogen atom, [H] | 489
C-H: CCC(=O)[C]=C(O)C(N)=O + hydrogen atom, [H] | 478
C-C: CC[C]=O + [CH]=C(O)C(N)=O | 444
C-N: CCC(=O)C=C(O)[C]=O + amino radical, [NH2] | 438
C-H: [CH2]CC(=O)C=C(O)C(N)=O + hydrogen atom, [H] | 426
O-H: CCC(=O)C=C([O])C(N)=O + hydrogen atom, [H] | 403
C-H: C[CH]C(=O)C=C(O)C(N)=O + hydrogen atom, [H] | 378
C-C: ethyl radical, [CH2]C + NC(=O)C(O)=C[C]=O | 375
C-C: methyl radical, [CH3] + [CH2]C(=O)C=C(O)C(N)=O | 352

## O=C(O)C(CCC1CC1)CC(F)(F)F

C-F: O=C(O)C(CCC1CC1)C[C](F)F + fluorine atom, [F] | 533
O-H: [O]C(=O)C(CCC1CC1)CC(F)(F)F + hydrogen atom, [H] | 461
C-O: O=[C]C(CCC1CC1)CC(F)(F)F + hydroxyl radical, [OH] | 460
C-H: O=C(O)C(CCC1[CH]C1)CC(F)(F)F + hydrogen atom, [H] | 456
C-H: O=C(O)C(CC[C]1CC1)CC(F)(F)F + hydrogen atom, [H] | 444
C-H: O=C(O)C([CH]C(F)(F)F)CCC1CC1 + hydrogen atom, [H] | 430
C-C: [CH2]C(CCC1CC1)C(=O)O + F[C](F)F | 422
C-H: O=C(O)C([CH]CC1CC1)CC(F)(F)F + hydrogen atom, [H] | 418
C-C: [CH2]CC(CC(F)(F)F)C(=O)O + [CH]1CC1 | 413
C-H: O=C(O)C(C[CH]C1CC1)CC(F)(F)F + hydrogen atom, [H] | 405
C-H: O=C(O)[C](CCC1CC1)CC(F)(F)F + hydrogen atom, [H] | 382
C-C: O=[C]O + FC(F)(F)C[CH]CCC1CC1 | 380
C-C: [CH2]C(CC(F)(F)F)C(=O)O + [CH2]C1CC1 | 368
C-C: O=C(O)[CH]CCC1CC1 + [CH2]C(F)(F)F | 354
C-C: O=C(O)[CH]CC(F)(F)F + [CH2]CC1CC1 | 350

## CC(=O)CC(C)(C)S

C-H: [CH2]C(C)(S)CC(C)=O + hydrogen atom, [H] | 421
C-H: [CH2]C(=O)CC(C)(C)S + hydrogen atom, [H] | 403
C-H: CC(=O)[CH]C(C)(C)S + hydrogen atom, [H] | 383
S-H: CC(=O)CC(C)(C)[S] + hydrogen atom, [H] | 367
C-C: methyl radical, [CH3] + CC(C)(S)C[C]=O | 354
C-C: C[C](S)CC(C)=O + methyl radical, [CH3] | 348
C-C: acetyl radical, C[C]=O + [CH2]C(C)(C)S | 344
C-C: [CH2]C(C)=O + C[C](C)S | 324
C-S: C[C](C)CC(C)=O + sulfanyl radical, [SH] | 303